Enthalpies of homolysis (calculated, isolated molecules, 298.15 K, ±0.5 kcal/mol)

CC(C)C1CC(C2CC2)OC1=O:

bond: radicals formed, enthalpy of homolysis (kcal/mol)
C-C: isopropyl radical (C[CH]C) + O=C1[CH]CC(C2CC2)O1, 83.4
C-C: methyl radical ([CH3]) + C[CH]C1CC(C2CC2)OC1=O, 88.3
C-H: CC(C)[C]1CC(C2CC2)OC1=O + hydrogen atom ([H]), 91.7
C-H: CC(C)C1C[C](C2CC2)OC1=O + hydrogen atom ([H]), 94.6
C-H: C[C](C)C1CC(C2CC2)OC1=O + hydrogen atom ([H]), 97.0
C-C: CC(C)C1C[CH]OC1=O + [CH]1CC1, 98.7
C-H: CC(C)C1[CH]C(C2CC2)OC1=O + hydrogen atom ([H]), 98.9
C-H: [CH2]C(C)C1CC(C2CC2)OC1=O + hydrogen atom ([H]), 101.8
C-H: CC(C)C1CC([C]2CC2)OC1=O + hydrogen atom ([H]), 107.7
C-H: CC(C)C1CC(C2[CH]C2)OC1=O + hydrogen atom ([H]), 109.6

CC(C)C1CC(C=O)C(=O)O1:

C-C: CC(C)C1C[CH]C(=O)O1 + formyl radical ([CH]=O), 77.5
C-H: CC(C)C1C[C](C=O)C(=O)O1 + hydrogen atom ([H]), 88.1
C-C: isopropyl radical (C[CH]C) + O=CC1C[CH]OC1=O, 89.1
C-C: methyl radical ([CH3]) + C[CH]C1CC(C=O)C(=O)O1, 89.6
C-H: CC(C)C1CC([C]=O)C(=O)O1 + hydrogen atom ([H]), 91.8
C-H: CC(C)[C]1CC(C=O)C(=O)O1 + hydrogen atom ([H]), 97.0
C-H: C[C](C)C1CC(C=O)C(=O)O1 + hydrogen atom ([H]), 98.0
C-H: CC(C)C1[CH]C(C=O)C(=O)O1 + hydrogen atom ([H]), 100.1
C-H: [CH2]C(C)C1CC(C=O)C(=O)O1 + hydrogen atom ([H]), 102.2

CC(C)C1CC(C=O)OC1=O:

C-C: CC(C)C1C[CH]OC1=O + formyl radical ([CH]=O), 79.5
C-C: isopropyl radical (C[CH]C) + O=CC1C[CH]C(=O)O1, 83.2
C-H: CC(C)C1C[C](C=O)OC1=O + hydrogen atom ([H]), 83.3
C-C: methyl radical ([CH3]) + C[CH]C1CC(C=O)OC1=O, 88.4
C-H: CC(C)C1CC([C]=O)OC1=O + hydrogen atom ([H]), 90.5
C-H: CC(C)[C]1CC(C=O)OC1=O + hydrogen atom ([H]), 91.8
C-H: C[C](C)C1CC(C=O)OC1=O + hydrogen atom ([H]), 97.0
C-H: CC(C)C1[CH]C(C=O)OC1=O + hydrogen atom ([H]), 97.9
C-H: [CH2]C(C)C1CC(C=O)OC1=O + hydrogen atom ([H]), 101.3

CC(C)C1CC(CN)OC1=O:

C-C: isopropyl radical (C[CH]C) + NCC1C[CH]C(=O)O1, 82.8
C-C: CC(C)C1C[CH]OC1=O + [CH2]N, 83.4
C-N: [CH2]C1CC(C(C)C)C(=O)O1 + amino radical ([NH2]), 87.9
C-C: methyl radical ([CH3]) + C[CH]C1CC(CN)OC1=O, 88.5
C-H: CC(C)[C]1CC(CN)OC1=O + hydrogen atom ([H]), 90.9
C-H: CC(C)C1CC([CH]N)OC1=O + hydrogen atom ([H]), 92.1
C-H: CC(C)C1C[C](CN)OC1=O + hydrogen atom ([H]), 97.1
C-H: C[C](C)C1CC(CN)OC1=O + hydrogen atom ([H]), 97.4
C-H: CC(C)C1[CH]C(CN)OC1=O + hydrogen atom ([H]), 99.1
N-H: CC(C)C1CC(C[NH])OC1=O + hydrogen atom ([H]), 101.0
C-H: [CH2]C(C)C1CC(CN)OC1=O + hydrogen atom ([H]), 101.5

CC(C)C1CC(CO)OC1=O:

C-C: isopropyl radical (C[CH]C) + O=C1[CH]CC(CO)O1, 83.0
C-C: CC(C)C1C[CH]OC1=O + [CH2]O, 87.6
C-C: methyl radical ([CH3]) + C[CH]C1CC(CO)OC1=O, 88.4
C-H: CC(C)[C]1CC(CO)OC1=O + hydrogen atom ([H]), 91.1
C-H: CC(C)C1CC([CH]O)OC1=O + hydrogen atom ([H]), 96.1
C-O: [CH2]C1CC(C(C)C)C(=O)O1 + hydroxyl radical ([OH]), 96.4
C-H: C[C](C)C1CC(CO)OC1=O + hydrogen atom ([H]), 97.0
C-H: CC(C)C1C[C](CO)OC1=O + hydrogen atom ([H]), 97.0
C-H: CC(C)C1[CH]C(CO)OC1=O + hydrogen atom ([H]), 99.2
C-H: [CH2]C(C)C1CC(CO)OC1=O + hydrogen atom ([H]), 101.8
O-H: CC(C)C1CC(C[O])OC1=O + hydrogen atom ([H]), 107.5

CC(C)C1CC(Cc2ccccc2)OC1=O:

C-C: CC(C)C1C[CH]OC1=O + benzyl radical ([CH2]c1ccccc1), 78.9
C-C: isopropyl radical (C[CH]C) + O=C1[CH]CC(Cc2ccccc2)O1, 83.6
C-C: methyl radical ([CH3]) + C[CH]C1CC(Cc2ccccc2)OC1=O, 88.3
C-H: CC(C)[C]1CC(Cc2ccccc2)OC1=O + hydrogen atom ([H]), 90.4
C-H: CC(C)C1CC([CH]c2ccccc2)OC1=O + hydrogen atom ([H]), 91.6
C-H: CC(C)C1C[C](Cc2ccccc2)OC1=O + hydrogen atom ([H]), 96.0
C-H: C[C](C)C1CC(Cc2ccccc2)OC1=O + hydrogen atom ([H]), 97.2
C-H: CC(C)C1[CH]C(Cc2ccccc2)OC1=O + hydrogen atom ([H]), 99.2
C-H: [CH2]C(C)C1CC(Cc2ccccc2)OC1=O + hydrogen atom ([H]), 101.7
C-C: [CH2]C1CC(C(C)C)C(=O)O1 + phenyl radical ([c]1ccccc1), 105.3
C-H: CC(C)C1CC(Cc2[c]cccc2)OC1=O + hydrogen atom ([H]), 112.4
C-H: CC(C)C1CC(Cc2c[c]ccc2)OC1=O + hydrogen atom ([H]), 112.8
C-H: CC(C)C1CC(Cc2cc[c]cc2)OC1=O + hydrogen atom ([H]), 113.0

CC(C)C1CC(Cl)OC1=O:

C-Cl: CC(C)C1C[CH]OC1=O + chlorine atom ([Cl]), 83.6
C-C: isopropyl radical (C[CH]C) + O=C1[CH]CC(Cl)O1, 84.1
C-C: methyl radical ([CH3]) + C[CH]C1CC(Cl)OC1=O, 89.0
C-H: CC(C)[C]1CC(Cl)OC1=O + hydrogen atom ([H]), 91.8
C-H: C[C](C)C1CC(Cl)OC1=O + hydrogen atom ([H]), 97.0
C-H: CC(C)C1C[C](Cl)OC1=O + hydrogen atom ([H]), 97.7
C-H: CC(C)C1[CH]C(Cl)OC1=O + hydrogen atom ([H]), 98.9
C-H: [CH2]C(C)C1CC(Cl)OC1=O + hydrogen atom ([H]), 102.4

CC(C)C1CC(N(C)C)C(=O)O1:

C-N: CC(C)C1C[CH]C(=O)O1 + C[N]C, 73.3
C-N: C[N]C1CC(C(C)C)OC1=O + methyl radical ([CH3]), 77.0
C-H: CC(C)C1C[C](N(C)C)C(=O)O1 + hydrogen atom ([H]), 80.3
C-C: isopropyl radical (C[CH]C) + CN(C)C1C[CH]OC1=O, 88.5
C-C: methyl radical ([CH3]) + C[CH]C1CC(N(C)C)C(=O)O1, 89.6
C-H: [CH2]N(C)C1CC(C(C)C)OC1=O + hydrogen atom ([H]), 92.8
C-H: CC(C)[C]1CC(N(C)C)C(=O)O1 + hydrogen atom ([H]), 96.6
C-H: C[C](C)C1CC(N(C)C)C(=O)O1 + hydrogen atom ([H]), 98.0
C-H: CC(C)C1[CH]C(N(C)C)C(=O)O1 + hydrogen atom ([H]), 99.1
C-H: [CH2]C(C)C1CC(N(C)C)C(=O)O1 + hydrogen atom ([H]), 102.0